**Geometry (computed, gas phase, Å, at the energy minimum)**

20
C8H10OS
H 1.39 2.37 1.40
C -0.86 -0.40 0.26
C -1.07 1.04 -0.10
C 1.26 1.82 0.47
O -1.81 -1.14 -0.47
H -2.07 1.27 -0.43
C -0.15 2.00 -0.02
H 3.71 3.07 -2.05
C -1.59 -2.48 -0.59
H 0.15 -0.73 -0.01
S -1.07 -0.55 2.07
H -0.91 -1.88 2.13
H -0.56 -4.26 -0.35
H -2.40 -2.93 -1.15
H 1.47 0.77 0.70
C 3.02 2.71 -1.33
H 0.26 -2.79 0.42
C 2.23 2.30 -0.51
C -0.57 -3.20 -0.13
H -0.42 3.00 -0.31

Structure: C#CC/C=C\[C@@H](S)OC=C